Conformers of C=C[C@H](O/C=C/C(C)C)B(O)O (computed, gas phase, atoms numbered as in the SMILES, hydrogens last, ±0.004 eV)

conformer	shape	energy above the lowest (eV)
1	C1-C2-C3-O4 6°; C2-C3-O4-C5 168°; C3-O4-C5-C6 2°; C5-C6-C7-C8 119°; C2-C3-B10-O11 -80°	0.000
2	C1-C2-C3-O4 -136°; C2-C3-O4-C5 170°; C3-O4-C5-C6 1°; C5-C6-C7-C8 120°; C2-C3-B10-O11 -88°	0.042
3	C1-C2-C3-O4 6°; C2-C3-O4-C5 168°; C3-O4-C5-C6 2°; C5-C6-C7-C8 120°; C2-C3-B10-O11 -80°	0.131